Distorted molecules: calculated positions (Å) and forces (eV/Å, ±0.009); atoms in the order of the SMILES, hydrogens last

## CC#CCC(=O)/N=C/SC

Energy above the relaxed shape: 4.947 eV

19
positions, forces
C 0.393 1.254 3.113 7.584 5.668 -7.205
C 0.316 0.132 2.274 1.598 -6.910 -3.983
C 0.476 -0.951 1.591 -0.818 7.007 4.712
C 0.481 -2.044 0.693 -0.946 0.529 1.354
C -0.509 -1.848 -0.333 7.101 7.250 -0.906
O -1.280 -2.559 -0.673 -7.866 -7.517 -2.340
N -0.266 -0.616 -1.237 -2.732 -0.782 2.293
C -1.449 -0.153 -1.368 5.047 4.082 -4.800
S -1.462 1.379 -2.787 1.431 -1.369 2.205
C 0.504 1.549 -2.899 -3.672 -6.843 0.104
H 1.473 1.717 3.482 -2.289 -2.076 -0.796
H -0.199 1.276 3.814 -6.000 0.056 7.323
H 0.149 2.233 2.435 0.056 -2.130 1.366
H 1.430 -2.158 0.326 2.277 -0.453 -1.328
H 0.162 -2.906 1.176 -0.175 -1.831 1.070
H -2.433 -0.311 -1.186 -2.549 -1.153 1.297
H 0.568 2.320 -3.481 0.655 4.254 -3.693
H 0.869 1.772 -1.953 0.794 -0.397 1.627
H 0.684 0.504 -3.453 0.506 2.615 1.698

## CC#C[C@@H]1C=CCC[C@H]1c1ccncc1

Energy above the relaxed shape: 0.686 eV

30
positions, forces
C 1.411 3.879 -0.669 0.012 0.013 -0.009
C 0.957 2.662 -0.003 4.094 10.608 -5.770
C 0.598 1.739 0.501 -4.874 -12.695 6.851
C 0.113 0.420 1.182 0.633 1.578 -0.870
C 0.896 0.146 2.445 0.018 0.150 -0.133
C 1.319 -1.068 2.800 -0.019 -0.012 -0.032
C 1.038 -2.308 2.003 0.014 -0.014 0.037
C -0.045 -2.071 0.959 -0.006 0.033 0.010
C 0.212 -0.768 0.203 0.052 0.210 -0.007
C -0.715 -0.586 -0.968 -0.003 -0.018 0.003
C -0.226 -0.364 -2.250 0.028 0.012 0.000
C -1.116 -0.198 -3.305 -0.006 0.002 -0.016
N -2.443 -0.237 -3.170 0.001 0.001 -0.013
C -2.909 -0.449 -1.936 -0.015 0.010 0.002
C -2.101 -0.627 -0.822 -0.009 0.000 0.011
H 1.285 3.795 -1.747 0.002 0.011 0.010
H 0.840 4.741 -0.327 0.016 -0.013 -0.012
H 2.463 4.063 -0.462 -0.009 0.008 -0.005
H -0.942 0.551 1.447 0.076 0.140 -0.071
H 1.122 1.003 3.066 0.001 -0.002 0.019
H 1.898 -1.176 3.709 -0.004 0.000 0.009
H 1.960 -2.642 1.517 0.000 -0.002 -0.004
H 0.742 -3.116 2.675 0.006 0.015 -0.011
H -0.091 -2.903 0.256 -0.001 -0.004 -0.004
H -1.019 -2.013 1.453 -0.003 -0.003 0.001
H 1.237 -0.786 -0.177 -0.003 -0.017 -0.006
H 0.840 -0.313 -2.428 -0.006 -0.004 -0.003
H -0.745 -0.024 -4.307 -0.005 -0.002 0.013
H -3.987 -0.476 -1.835 0.013 -0.004 -0.002
H -2.557 -0.794 0.145 0.002 -0.001 0.002

## CS[C@@H](Cl)Cc1cccs1

Energy above the relaxed shape: 1.537 eV

19
positions, forces
C -2.635 -1.945 0.574 0.005 -0.012 0.023
S -1.380 -1.199 -0.475 0.015 0.004 0.003
C 0.055 -1.455 0.563 0.011 0.004 -0.005
Cl 0.406 -3.204 0.827 -0.004 -0.014 0.002
C 1.287 -0.806 -0.065 0.006 -0.051 0.111
C 1.151 0.676 -0.202 0.144 -1.056 0.539
C 0.981 1.402 -1.348 0.569 -4.741 0.346
C 0.871 2.650 -0.954 -1.700 8.164 -10.471
C 0.907 3.105 0.219 0.381 0.647 6.135
S 1.141 1.705 1.177 0.184 -0.858 1.122
H -3.583 -1.821 0.059 -0.016 0.003 -0.008
H -2.682 -1.438 1.536 0.002 -0.004 -0.012
H -2.434 -3.004 0.714 -0.001 0.011 0.000
H -0.137 -1.053 1.556 0.004 0.004 -0.008
H 1.447 -1.244 -1.050 -0.001 0.009 -0.002
H 2.147 -1.067 0.552 0.001 -0.013 -0.002
H 0.948 0.946 -2.326 -0.041 0.364 -0.009
H 0.703 3.533 -1.884 0.465 -2.443 2.578
H 0.837 4.073 0.683 -0.024 -0.015 -0.342

## C#CCCOC(=O)OCS

Energy above the relaxed shape: 4.500 eV

18
positions, forces
C -1.849 0.471 -3.936 -2.141 -0.514 -2.834
C -1.221 0.594 -2.948 4.026 1.483 4.739
C -0.291 0.898 -1.652 -9.333 -14.577 -0.344
C -1.348 0.826 -0.462 12.829 -14.171 0.398
O -0.560 0.865 0.783 -0.998 2.256 -0.181
C 0.132 -0.193 1.183 -0.918 5.463 1.094
O 0.162 -1.221 0.718 -0.214 -7.457 -3.632
O 0.823 0.162 2.211 -0.288 3.576 1.991
C 1.590 -0.703 2.894 0.000 -5.134 -1.517
S 3.168 -1.023 1.928 0.126 0.801 1.920
H -2.483 0.324 -4.792 0.360 0.063 0.382
H 0.134 1.665 -1.703 6.487 11.458 -0.972
H 0.364 -0.067 -1.523 -0.957 2.215 -0.291
H -2.032 1.373 -0.474 -10.260 8.765 0.325
H -1.657 -0.398 -0.391 0.038 3.510 -0.887
H 0.978 -1.734 3.068 1.662 2.241 -0.443
H 1.887 -0.329 3.814 0.343 1.002 1.506
H 2.571 -1.707 1.027 -0.761 -0.979 -1.256

## CC(=O)C/N=C/C=C\S(C)(=O)=O

Energy above the relaxed shape: 0.349 eV

23
positions, forces
C 1.672 -0.756 3.324 0.026 0.020 -0.008
C 0.831 -0.516 2.102 -0.021 -0.015 -0.009
O 1.049 -1.052 1.041 0.001 0.010 0.013
C -0.312 0.485 2.280 0.024 -0.005 0.017
N -1.369 0.284 1.319 0.067 0.039 -0.021
C -1.072 0.614 0.122 -0.160 -0.055 0.445
C -2.028 0.320 -0.943 0.048 0.201 3.396
C -1.687 0.358 -2.180 -2.849 -1.162 -5.676
S -0.182 0.709 -2.955 1.014 0.225 0.238
C 0.792 -0.707 -2.553 0.051 -0.011 -0.089
O -0.370 0.745 -4.374 -0.223 -0.056 0.250
O 0.385 1.837 -2.273 0.206 0.182 -0.098
H 2.558 -1.326 3.063 -0.004 0.002 0.000
H 1.953 0.193 3.780 -0.008 -0.012 0.002
H 1.082 -1.306 4.057 -0.004 -0.008 0.007
H -0.707 0.401 3.292 0.003 0.004 0.002
H 0.152 1.476 2.190 -0.009 -0.007 0.003
H -0.133 1.095 -0.148 -0.001 0.003 -0.013
H -3.015 0.022 -0.608 0.026 0.010 -0.178
H -2.499 0.064 -2.998 1.822 0.648 1.730
H 0.349 -1.582 -3.020 -0.002 -0.020 0.000
H 1.777 -0.511 -2.971 -0.001 -0.016 -0.001
H 0.848 -0.819 -1.471 -0.007 0.022 -0.010

## N[C@@](O)(C[C@@H]1CO1)[C@@H]1CO1

Energy above the relaxed shape: 2.072 eV

21
positions, forces
N -0.598 -0.703 1.183 -4.185 -4.295 -0.603
C -0.589 0.274 0.233 1.484 0.484 -2.783
O -0.663 1.468 0.882 3.486 2.766 -3.707
C 0.728 0.270 -0.690 -0.712 10.100 6.686
C 1.965 0.456 0.225 0.334 0.431 -0.382
C 3.243 -0.079 -0.243 -1.365 -1.559 1.193
O 2.460 -0.708 0.925 0.349 0.820 -1.659
C -1.700 0.143 -0.756 -1.187 1.066 1.635
C -2.969 -0.487 -0.357 0.643 0.160 3.601
O -2.055 -1.085 -1.196 0.546 -3.472 -1.259
H -0.920 -1.637 0.747 0.810 1.895 1.019
H 0.263 -0.836 1.551 3.230 -0.637 1.470
H -1.216 1.467 1.576 -3.040 -0.610 3.577
H 0.761 -0.527 -1.148 0.441 -7.937 -4.844
H 0.616 1.203 -1.333 0.402 -1.321 0.490
H 2.092 1.366 0.841 -0.761 -0.469 -0.489
H 4.177 0.282 0.112 0.474 0.394 -0.055
H 3.206 -0.722 -1.115 0.274 0.090 0.058
H -1.774 0.881 -1.497 0.245 1.204 -0.785
H -3.121 -0.834 0.726 0.702 0.108 -1.763
H -3.848 -0.181 -0.771 -2.168 0.784 -1.401

## CN(/C=C\S)C[N+](=O)[O-]

Energy above the relaxed shape: 4.568 eV

17
positions, forces
C 0.150 1.807 -0.110 4.559 7.315 4.586
N -0.077 0.572 -0.178 -6.167 -14.518 1.826
C -0.752 -0.181 1.082 0.293 1.834 -4.622
C -1.704 -1.110 0.873 0.987 1.797 3.459
S -2.549 -1.703 -0.416 0.382 0.795 -3.856
C 0.587 -0.545 -0.795 5.445 9.105 -3.213
N 1.965 -0.702 -0.083 5.354 -3.759 -2.751
O 2.194 -0.387 1.038 -1.312 1.147 1.495
O 3.005 -1.284 -0.765 -4.353 1.932 1.175
H -0.619 2.532 0.197 -0.300 -0.876 0.002
H 1.054 1.899 0.762 -1.560 1.038 -1.989
H 0.478 2.126 -1.025 1.403 1.315 -2.260
H -0.496 0.346 1.944 0.240 0.102 1.635
H -2.147 -1.385 1.832 0.019 -0.435 -0.231
H -1.958 -0.804 -1.462 -1.128 -1.542 1.888
H 1.110 -0.075 -1.927 -1.875 -1.900 2.987
H 0.168 -1.444 -0.856 -1.989 -3.352 -0.133

## O=[N+]([O-])c1ccc([C@H]2C=C[C@H]([SiH3])C=C2)cc1

Energy above the relaxed shape: 2.697 eV

29
positions, forces
O 1.548 -4.510 3.045 0.224 -0.712 -0.057
N 0.689 -3.740 3.447 1.619 -1.154 0.545
O 0.119 -3.839 4.505 -0.804 -0.195 1.052
C 0.451 -2.625 2.651 -4.524 3.109 1.565
C -0.535 -1.653 3.094 1.882 1.029 -4.424
C -0.822 -0.545 2.124 -1.466 -2.908 6.948
C -0.238 -0.503 0.942 1.000 2.787 -3.328
C -0.511 0.705 0.002 -1.507 0.948 3.568
C 0.681 1.537 -0.254 -0.121 -1.462 8.898
C 1.126 1.931 -1.334 1.842 2.395 -8.144
C 0.259 1.660 -2.593 3.600 -0.512 -1.854
Si -0.478 3.251 -3.341 1.636 0.129 2.051
C -0.795 0.650 -2.348 1.345 0.864 -6.472
C -1.125 0.256 -1.201 -3.690 -2.887 2.684
C 0.672 -1.430 0.544 0.513 -2.556 0.270
C 0.884 -2.564 1.401 2.924 1.666 -4.539
H -1.029 -1.743 4.006 -0.556 0.000 1.293
H -1.521 0.163 2.602 0.377 -0.024 -1.095
H -1.317 1.286 0.641 1.455 -0.546 -1.255
H 1.292 1.774 0.683 -0.849 -0.434 -1.142
H 2.100 2.464 -1.505 -1.224 -0.474 0.437
H 1.079 1.195 -3.447 -2.251 1.227 1.965
H -1.320 3.796 -2.265 -0.358 0.061 -0.119
H -1.159 2.940 -4.524 -0.804 -0.178 -1.343
H 0.629 4.247 -3.499 -0.267 -0.255 -0.275
H -1.186 0.228 -3.325 -0.065 0.448 1.496
H -1.988 -0.434 -1.070 0.782 0.289 -0.195
H 1.154 -1.367 -0.458 -0.423 -0.157 1.020
H 1.638 -3.226 0.995 -0.292 -0.498 0.453